# Calculated conformers (gas phase, atoms numbered as in the SMILES, hydrogens last, from a machine-learned potential, ±0.1 kcal/mol)

## N#Cc1ccc([C@H](Cl)CC(F)(F)F)cc1

conformer: shape, ΔE (kcal/mol)
- 1: C5-C6-C7-Cl8 -119°; C6-C7-C9-C10 -67°; C7-C9-C10-F11 -174°, 0.00
- 2: C5-C6-C7-Cl8 -129°; C6-C7-C9-C10 -166°; C7-C9-C10-F11 51°, 0.86
- 3: C5-C6-C7-Cl8 35°; C6-C7-C9-C10 50°; C7-C9-C10-F11 -72°, 2.56
- 4: C5-C6-C7-Cl8 -51°; C6-C7-C9-C10 75°; C7-C9-C10-F11 -156°, 4.91

## N#Cc1ccc([C@H](Cl)CCF)cc1

- 1: C5-C6-C7-Cl8 -128°; C6-C7-C9-C10 -173°; C7-C9-C10-F11 60°, 0.00
- 2: C5-C6-C7-Cl8 -132°; C6-C7-C9-C10 -60°; C7-C9-C10-F11 -57°, 0.02
- 3: C5-C6-C7-Cl8 -126°; C6-C7-C9-C10 -175°; C7-C9-C10-F11 175°, 1.49
- 4: C5-C6-C7-Cl8 -122°; C6-C7-C9-C10 -61°; C7-C9-C10-F11 -176°, 1.88
- 5: C5-C6-C7-Cl8 42°; C6-C7-C9-C10 47°; C7-C9-C10-F11 63°, 3.25

## N#Cc1ccc([C@H](Cl)CCN)cc1

- 1: C5-C6-C7-Cl8 -132°; C6-C7-C9-C10 -60°; C7-C9-C10-N11 -57°; C9-C10-N11-H21 -68°, 0.00
- 2: C5-C6-C7-Cl8 55°; C6-C7-C9-C10 -171°; C7-C9-C10-N11 62°; C9-C10-N11-H21 76°, 0.37
- 3: C5-C6-C7-Cl8 -117°; C6-C7-C9-C10 -56°; C7-C9-C10-N11 -57°; C9-C10-N11-H21 -159°, 1.61
- 4: C5-C6-C7-Cl8 -124°; C6-C7-C9-C10 -175°; C7-C9-C10-N11 176°; C9-C10-N11-H21 172°, 1.82
- 5: C5-C6-C7-Cl8 62°; C6-C7-C9-C10 -61°; C7-C9-C10-N11 -178°; C9-C10-N11-H21 67°, 1.84

## N#Cc1ccc([C@H](Cl)COC(F)(F)F)cc1

- 1: C5-C6-C7-Cl8 -126°; C6-C7-C9-O10 -62°; C7-C9-O10-C11 172°; C9-O10-C11-F12 179°, 0.00
- 2: C5-C6-C7-Cl8 -132°; C6-C7-C9-O10 -57°; C7-C9-O10-C11 -98°; C9-O10-C11-F12 58°, 0.12
- 3: C5-C6-C7-Cl8 -129°; C6-C7-C9-O10 -172°; C7-C9-O10-C11 -168°; C9-O10-C11-F12 63°, 0.55
- 4: C5-C6-C7-Cl8 -136°; C6-C7-C9-O10 59°; C7-C9-O10-C11 179°; C9-O10-C11-F12 -61°, 0.88

## N#Cc1ccc([C@H](Cl)Cc2ccc(Cl)cc2)cc1

- 1: C5-C6-C7-Cl8 -136°; C6-C7-C9-C10 -61°; C7-C9-C10-C11 -83°, 0.00
- 2: C5-C6-C7-Cl8 51°; C6-C7-C9-C10 -63°; C7-C9-C10-C11 -83°, 0.00
- 3: C5-C6-C7-Cl8 56°; C6-C7-C9-C10 -174°; C7-C9-C10-C11 -98°, 1.30

## N#Cc1ccc([C@H](Cl)Cc2ccco2)cc1

- 1: C5-C6-C7-Cl8 -139°; C6-C7-C9-C10 -58°; C7-C9-C10-C11 114°, 0.00
- 2: C5-C6-C7-Cl8 -137°; C6-C7-C9-C10 -58°; C7-C9-C10-C11 -87°, 0.71
- 3: C5-C6-C7-Cl8 -128°; C6-C7-C9-C10 -176°; C7-C9-C10-C11 -119°, 1.13
- 4: C5-C6-C7-Cl8 41°; C6-C7-C9-C10 57°; C7-C9-C10-C11 -94°, 2.04